**Enthalpies of homolysis, calculated (gas phase, 298.15 K, ±2 kJ/mol)**

**CC(=O)CCOC(=O)CCCl**

| bond | radicals formed | enthalpy of homolysis (kJ/mol) |
| --- | --- | --- |
| C-C | [CH3] + O=[C]CCOC(=O)CCCl | 357.6 |
| C-C | C[C]=O + [CH2]COC(=O)CCCl | 354.0 |
| C-C | [CH2]C(C)=O + [CH2]OC(=O)CCCl | 353.4 |
| C-O | [CH2]CC(C)=O + [O]C(=O)CCCl | 380.2 |
| C-O | CC(=O)CC[O] + O=[C]CCCl | 422.9 |
| C-C | CC(=O)CCO[C]=O + [CH2]CCl | 389.6 |
| C-C | [CH2]C(=O)OCCC(C)=O + [CH2]Cl | 354.8 |
| C-Cl | [CH2]CC(=O)OCCC(C)=O + [Cl] | 353.4 |
| C-H | [CH2]C(=O)CCOC(=O)CCCl + [H] | 401.7 |
| C-H | CC(=O)[CH]COC(=O)CCCl + [H] | 392.6 |
| C-H | CC(=O)C[CH]OC(=O)CCCl + [H] | 413.8 |
| C-H | CC(=O)CCOC(=O)[CH]CCl + [H] | 399.7 |
| C-H | CC(=O)CCOC(=O)C[CH]Cl + [H] | 413.6 |

**CC(=O)CCOC(=O)CCF**

| bond | radicals formed | enthalpy of homolysis (kJ/mol) |
| --- | --- | --- |
| C-C | [CH3] + O=[C]CCOC(=O)CCF | 359.8 |
| C-C | C[C]=O + [CH2]COC(=O)CCF | 355.7 |
| C-C | [CH2]C(C)=O + [CH2]OC(=O)CCF | 354.9 |
| C-O | [CH2]CC(C)=O + [O]C(=O)CCF | 380.2 |
| C-O | CC(=O)CC[O] + O=[C]CCF | 425.3 |
| C-C | CC(=O)CCO[C]=O + [CH2]CF | 395.2 |
| C-C | [CH2]C(=O)OCCC(C)=O + [CH2]F | 369.7 |
| C-F | [CH2]CC(=O)OCCC(C)=O + [F] | 472.1 |
| C-H | [CH2]C(=O)CCOC(=O)CCF + [H] | 406.0 |
| C-H | CC(=O)[CH]COC(=O)CCF + [H] | 396.2 |
| C-H | CC(=O)C[CH]OC(=O)CCF + [H] | 415.1 |
| C-H | CC(=O)CCOC(=O)[CH]CF + [H] | 403.5 |
| C-H | CC(=O)CCOC(=O)C[CH]F + [H] | 421.0 |

**CC(=O)COC(=O)CB(O)O**

| bond | radicals formed | enthalpy of homolysis (kJ/mol) |
| --- | --- | --- |
| C-C | [CH3] + O=[C]COC(=O)CB(O)O | 370.5 |
| C-C | C[C]=O + [CH2]OC(=O)CB(O)O | 352.0 |
| C-O | [CH2]C(C)=O + [O]C(=O)CB(O)O | 358.5 |
| C-O | CC(=O)C[O] + O=[C]CB(O)O | 430.9 |
| C-C | CC(=O)CO[C]=O + [CH2]B(O)O | 410.5 |
| C-B | [CH2]C(=O)OCC(C)=O + O[B]O | 449.3 |
| B-O | CC(=O)COC(=O)C[B]O + [OH] | 627.5 |
| C-H | [CH2]C(=O)COC(=O)CB(O)O + [H] | 405.3 |
| C-H | CC(=O)[CH]OC(=O)CB(O)O + [H] | 401.7 |
| C-H | CC(=O)COC(=O)[CH]B(O)O + [H] | 405.0 |
| O-H | CC(=O)COC(=O)CB([O])O + [H] | 487.5 |

**CC(=O)COC(=O)CBr**

| bond | radicals formed | enthalpy of homolysis (kJ/mol) |
| --- | --- | --- |
| C-C | [CH3] + O=[C]COC(=O)CBr | 359.6 |
| C-C | C[C]=O + [CH2]OC(=O)CBr | 343.3 |
| C-O | [CH2]C(C)=O + [O]C(=O)CBr | 346.2 |
| C-O | CC(=O)C[O] + O=[C]CBr | 405.8 |
| C-C | CC(=O)CO[C]=O + [CH2]Br | 379.9 |
| C-Br | [CH2]C(=O)OCC(C)=O + [Br] | 263.8 |
| C-H | [CH2]C(=O)COC(=O)CBr + [H] | 403.5 |
| C-H | CC(=O)[CH]OC(=O)CBr + [H] | 379.1 |
| C-H | CC(=O)COC(=O)[CH]Br + [H] | 390.5 |